Calculated geometry and vibrations (isolated molecules, Å, at the energy minimum)

CC(=O)O/C(C)=C\C(F)F, C6H8F2O2

Harmonic vibrations (cm^-1): 32, 47, 60, 92, 121, 181, 186, 214, 324, 375, 440, 483, 519, 547, 592, 616, 677, 824, 865, 959, 1028, 1037, 1071, 1076, 1084, 1090, 1166, 1216, 1250, 1318, 1381, 1411, 1419, 1430, 1480, 1482, 1487, 1504, 1763, 1823, 3051, 3067, 3128, 3137, 3142, 3154, 3186, 3210
Zero-point energy: 85.4 kcal/mol
Entropy at 298.15 K (vibrations below 60 cm^-1 counted as 60): 440.1 J/(mol K)
Rotational constants (GHz): 1.965, 0.766, 0.673

18
CC(=O)O/C(C)=C\C(F)F
C -1.981 2.004 -0.075
O -0.366 0.349 -0.475
H -2.232 2.816 0.597
F -0.414 -2.913 1.561
C 0.827 -1.589 0.097
O -0.060 1.656 1.339
C -0.415 -2.369 0.312
H 1.759 -2.123 0.214
C -0.707 1.362 0.374
H 2.121 1.345 0.208
H -1.867 2.375 -1.091
F -0.461 -3.416 -0.560
H -2.778 1.264 -0.082
H 2.030 0.916 -1.503
H -1.326 -1.790 0.192
C 0.848 -0.301 -0.232
C 2.066 0.514 -0.490
H 2.957 -0.100 -0.385

CC(=O)O/C(C)=C/C1CC1, C8H12O2

Harmonic vibrations (cm^-1): 46, 59, 67, 90, 108, 174, 201, 211, 302, 358, 406, 462, 485, 558, 610, 687, 784, 813, 824, 845, 890, 934, 940, 1003, 1044, 1052, 1058, 1071, 1075, 1087, 1131, 1155, 1191, 1207, 1233, 1270, 1345, 1403, 1410, 1425, 1472, 1481, 1488, 1488, 1499, 1514, 1745, 1809, 3046, 3067, 3113, 3143, 3143, 3144, 3150, 3160, 3161, 3183, 3232, 3245
Zero-point energy: 116.2 kcal/mol
Entropy at 298.15 K (vibrations below 60 cm^-1 counted as 60): 441.9 J/(mol K)
Rotational constants (GHz): 3.013, 0.665, 0.650

22
CC(=O)O/C(C)=C/C1CC1
C -0.782 1.578 0.206
H 0.314 1.248 -3.456
H -0.652 2.347 0.967
O -1.830 -1.141 1.228
H 1.710 -0.848 0.099
H -0.717 0.180 -2.397
H 2.167 1.118 -1.808
C 0.154 0.454 0.476
H -1.789 -1.991 3.649
H 2.037 -0.589 -3.592
C 0.274 0.457 -2.723
H 0.984 -1.629 -2.526
C -1.022 -1.241 3.493
C 1.377 0.386 -1.701
C 1.098 -0.054 -0.312
H -0.047 -1.623 3.784
H -1.814 1.230 0.245
C 1.301 -0.635 -2.804
H -1.233 -0.366 4.105
O 0.067 -0.058 1.784
C -1.009 -0.837 2.050
H -0.587 2.013 -0.769

CC(=O)O/C(C)=C/Cc1ccccc1, C12H14O2

Harmonic vibrations (cm^-1): 28, 35, 39, 56, 83, 100, 157, 168, 203, 255, 306, 327, 378, 413, 453, 461, 488, 550, 589, 615, 628, 663, 712, 751, 802, 823, 865, 872, 920, 938, 959, 993, 1005, 1010, 1018, 1050, 1052, 1072, 1074, 1103, 1118, 1169, 1172, 1203, 1217, 1240, 1276, 1297, 1339, 1361, 1377, 1410, 1426, 1480, 1481, 1485, 1488, 1489, 1504, 1533, 1632, 1652, 1755, 1804, 3044, 3047, 3067, 3085, 3113, 3142, 3153, 3167, 3169, 3174, 3183, 3185, 3194, 3206
Zero-point energy: 145.6 kcal/mol
Entropy at 298.15 K (vibrations below 60 cm^-1 counted as 60): 500.3 J/(mol K)
Rotational constants (GHz): 1.440, 0.342, 0.303

28
CC(=O)O/C(C)=C/Cc1ccccc1
H 1.779 4.035 1.877
C -0.063 -1.941 -0.133
H -0.619 2.103 -1.903
C -1.152 -1.234 0.376
H -1.190 -0.157 0.272
H 1.269 4.980 0.488
C 1.022 1.280 -0.841
C 0.421 3.033 0.582
H 0.826 -3.881 -0.346
O 1.404 2.442 -0.141
O -0.696 2.597 0.663
C -1.047 -3.993 0.694
C -2.180 -1.902 1.034
H 0.927 2.208 -2.749
H 1.934 -1.860 -0.873
C 1.363 0.110 -0.312
C 0.928 4.277 1.245
H -2.930 -3.798 1.709
H 1.863 0.128 0.649
H -0.998 -5.066 0.818
C 0.309 1.573 -2.114
H 0.753 -1.136 -1.937
C -0.020 -3.324 0.037
C -2.132 -3.282 1.194
C 1.042 -1.232 -0.890
H 0.070 0.663 -2.656
H 0.134 4.718 1.835
H -3.016 -1.339 1.426

CC(=O)O/C(C)=C\Cc1ccccc1, C12H14O2

Harmonic vibrations (cm^-1): 28, 38, 50, 62, 76, 97, 183, 188, 200, 232, 301, 309, 386, 412, 436, 478, 504, 562, 589, 615, 628, 669, 713, 757, 790, 822, 865, 889, 912, 932, 971, 993, 1009, 1017, 1023, 1040, 1051, 1071, 1076, 1102, 1114, 1169, 1174, 1203, 1224, 1247, 1265, 1304, 1336, 1357, 1373, 1410, 1419, 1480, 1482, 1484, 1487, 1491, 1502, 1534, 1632, 1653, 1757, 1805, 3043, 3043, 3067, 3089, 3113, 3141, 3144, 3169, 3174, 3176, 3184, 3185, 3194, 3206
Zero-point energy: 145.7 kcal/mol
Entropy at 298.15 K (vibrations below 60 cm^-1 counted as 60): 499.5 J/(mol K)
Rotational constants (GHz): 1.261, 0.379, 0.344

28
CC(=O)O/C(C)=C\Cc1ccccc1
C 1.648 0.225 0.381
H 0.873 -0.140 1.043
H -0.355 -0.588 -1.541
C 2.957 0.328 0.837
H -2.893 0.679 2.115
H 2.086 1.371 -2.771
H -1.642 -3.410 -0.310
O -2.238 -0.882 -0.026
H 3.195 0.037 1.850
C -2.109 -3.131 0.633
C 1.322 0.596 -0.925
C -3.007 1.113 1.123
C 3.958 0.809 -0.004
C -2.038 0.495 0.178
H -2.838 2.185 1.187
H -1.748 -3.768 1.431
H 4.974 0.892 0.353
C -0.099 0.466 -1.425
C 2.329 1.077 -1.758
H -3.184 -3.244 0.514
H -0.165 0.920 -2.416
H 4.410 1.560 -1.963
C -1.084 1.120 -0.507
H -0.994 2.188 -0.357
C -1.781 -1.704 0.950
H -4.029 0.936 0.787
O -1.188 -1.316 1.921
C 3.641 1.184 -1.303

CC(=O)O/C(C)=C/F, C5H7FO2

Harmonic vibrations (cm^-1): 57, 70, 100, 155, 169, 245, 334, 357, 418, 458, 562, 607, 698, 822, 853, 923, 1010, 1053, 1072, 1075, 1175, 1231, 1261, 1354, 1411, 1428, 1481, 1487, 1487, 1500, 1770, 1821, 3051, 3068, 3123, 3143, 3158, 3185, 3240
Zero-point energy: 72.1 kcal/mol
Entropy at 298.15 K (vibrations below 60 cm^-1 counted as 60): 393.1 J/(mol K)
Rotational constants (GHz): 4.457, 1.125, 1.064

15
CC(=O)O/C(C)=C/F
H -0.204 -2.255 -0.919
H 1.385 1.225 2.389
H 0.821 -0.386 2.801
H 1.168 1.526 -1.836
C 0.497 0.604 2.487
O 0.668 0.047 0.215
O -1.342 0.772 0.939
C -0.197 0.502 1.164
C 0.523 0.677 -1.999
H -1.638 -1.262 -0.625
C 0.128 -0.167 -1.057
F 0.138 0.515 -3.274
H -1.024 -1.463 -2.274
C -0.740 -1.359 -1.231
H -0.181 1.025 3.219

CC(=O)O/C(C)=C\F, C5H7FO2

Harmonic vibrations (cm^-1): 44, 59, 96, 181, 201, 233, 300, 355, 424, 508, 583, 627, 666, 816, 858, 960, 1014, 1040, 1072, 1076, 1176, 1240, 1260, 1355, 1411, 1424, 1480, 1481, 1487, 1504, 1775, 1820, 3047, 3069, 3121, 3142, 3144, 3185, 3241
Zero-point energy: 72.2 kcal/mol
Entropy at 298.15 K (vibrations below 60 cm^-1 counted as 60): 392.4 J/(mol K)
Rotational constants (GHz): 2.924, 1.535, 1.215

15
CC(=O)O/C(C)=C\F
H -1.768 2.764 0.737
O -1.583 0.202 0.818
O 0.313 0.493 -0.367
C -0.793 0.936 0.294
C 1.046 -1.504 0.848
C 0.236 -1.545 -1.507
F -0.265 -0.932 -2.585
C -0.850 2.431 0.266
H 0.403 -2.602 -1.637
H 1.209 -2.569 0.698
H 1.995 -1.038 1.111
H -0.800 2.781 -0.762
H 0.352 -1.369 1.676
C 0.495 -0.886 -0.386
H 0.010 2.836 0.796